Calculated conformers (gas phase, atoms numbered as in the SMILES, hydrogens last, ±0.4 kJ/mol)

**C#CCC=C=CC[N+](=O)[O-]**

conformer  shape                                                  energy above the lowest (kJ/mol)
1          C2-C3-C4-C5 123°; C5-C6-C7-N8 116°; C6-C7-N8-O9 -108°  0.0
2          C2-C3-C4-C5 124°; C5-C6-C7-N8 -114°; C6-C7-N8-O9 109°  0.1
3          C2-C3-C4-C5 123°; C5-C6-C7-N8 -119°; C6-C7-N8-O9 -60°  0.2
4          C2-C3-C4-C5 120°; C5-C6-C7-N8 -118°; C6-C7-N8-O9 119°  0.2
5          C2-C3-C4-C5 125°; C5-C6-C7-N8 116°; C6-C7-N8-O9 63°    0.8

**C[C@@H]([C@@H]1NCCC[C@H]1C(N)=O)[C@H]1OCO[C@@H]2CCCCS[C@H]12**

conformer  shape                                                                                                        energy above the lowest (kJ/mol)
1          C1-C2-C3-N4 43°; C7-C8-C9-N10 -115°; C8-C9-N10-H36 -5°; C1-C2-C12-O13 -63°; hydrogen bond N4-H···O13 2.20 Å  0.0
2          C1-C2-C3-N4 -145°; C7-C8-C9-N10 -110°; C8-C9-N10-H36 -11°; C1-C2-C12-O13 59°                                 3.5
3          C1-C2-C3-N4 75°; C7-C8-C9-N10 62°; C8-C9-N10-H36 171°; C1-C2-C12-O13 -35°                                    10.7
4          C1-C2-C3-N4 -51°; C7-C8-C9-N10 -104°; C8-C9-N10-H36 -177°; C1-C2-C12-O13 -49°                                11.0
5          C1-C2-C3-N4 -141°; C7-C8-C9-N10 84°; C8-C9-N10-H36 19°; C1-C2-C12-O13 -44°                                   21.0

**C[C@@H]([C@@H]1NCCC[C@H]1C(N)=O)[C@H]1OCO[C@H]2CCCCS[C@H]12**

conformer  shape                                                                                                                                                                                      energy above the lowest (kJ/mol)
1          C1-C2-C3-N4 50°; C7-C8-C9-N10 -112°; C8-C9-N10-H36 -178°; C1-C2-C12-O13 52°; C2 on C3 equatorial; C9 on C8 equatorial; C2 on C12 equatorial; C17 on C16 equatorial; S21 on C22 equatorial  0.0
2          C1-C2-C3-N4 74°; C7-C8-C9-N10 60°; C8-C9-N10-H36 171°; C1-C2-C12-O13 -32°; C2 on C3 equatorial; C9 on C8 equatorial; C2 on C12 equatorial; C17 on C16 equatorial; S21 on C22 equatorial    2.6
3          C1-C2-C3-N4 51°; C7-C8-C9-N10 -111°; C8-C9-N10-H36 4°; C1-C2-C12-O13 48°                                                                                                                   7.9
4          C1-C2-C3-N4 56°; C7-C8-C9-N10 54°; C8-C9-N10-H36 -22°; C1-C2-C12-O13 48°                                                                                                                   19.0

**C[C@@H]([C@H]1NCCC[C@@H]1C(N)=O)[C@@H]1OCO[C@@H]2CCCCS[C@H]12**

conformer  shape                                                                                                                                                                                                                   energy above the lowest (kJ/mol)
1          C1-C2-C3-N4 71°; C7-C8-C9-N10 139°; C8-C9-N10-H36 167°; C1-C2-C12-O13 -178°; C2 on C3 equatorial; C9 on C8 equatorial; C2 on C12 equatorial; C17 on C16 equatorial; S21 on C22 axial; hydrogen bond N10-H···O13 2.23 Å  0.0
2          C1-C2-C3-N4 84°; C7-C8-C9-N10 104°; C8-C9-N10-H36 176°; C1-C2-C12-O13 -174°                                                                                                                                             26.4
3          C1-C2-C3-N4 -179°; C7-C8-C9-N10 101°; C8-C9-N10-H36 177°; C1-C2-C12-O13 43°; C2 on C3 equatorial; C9 on C8 equatorial; C2 on C12 equatorial; C17 on C16 equatorial; S21 on C22 axial                                    29.1
4          C1-C2-C3-N4 -171°; C7-C8-C9-N10 -85°; C8-C9-N10-H36 -176°; C1-C2-C12-O13 34°; C2 on C3 equatorial; C9 on C8 equatorial; C2 on C12 equatorial; C17 on C16 equatorial; S21 on C22 axial                                   38.2
5          C1-C2-C3-N4 176°; C7-C8-C9-N10 166°; C8-C9-N10-H36 -175°; C1-C2-C12-O13 47°                                                                                                                                             39.2

**NC[C@@H](CCl)Cc1ccc([N+](=O)[O-])cc1**

conformer  shape                                                                                       energy above the lowest (kJ/mol)
1          H16-N1-C2-C3 161°; N1-C2-C3-C4 51°; C2-C3-C4-Cl5 60°; C2-C3-C6-C7 176°; C3-C6-C7-C8 101°    0.0
2          H16-N1-C2-C3 167°; N1-C2-C3-C4 167°; C2-C3-C4-Cl5 64°; C2-C3-C6-C7 173°; C3-C6-C7-C8 -80°   1.4
3          H16-N1-C2-C3 83°; N1-C2-C3-C4 -56°; C2-C3-C4-Cl5 -56°; C2-C3-C6-C7 62°; C3-C6-C7-C8 76°     2.0
4          H16-N1-C2-C3 70°; N1-C2-C3-C4 63°; C2-C3-C4-Cl5 -172°; C2-C3-C6-C7 -64°; C3-C6-C7-C8 -90°   3.2
5          H16-N1-C2-C3 78°; N1-C2-C3-C4 -65°; C2-C3-C4-Cl5 -169°; C2-C3-C6-C7 63°; C3-C6-C7-C8 -101°  4.6

**COCN(C)C(=O)CCc1ccccc1**

conformer  shape                                                                                       energy above the lowest (kJ/mol)
1          C1-O2-C3-N4 67°; O2-C3-N4-C5 60°; C3-N4-C6-O7 -11°; N4-C6-C8-C9 -143°; C6-C8-C9-C10 63°     0.0
2          C1-O2-C3-N4 70°; O2-C3-N4-C5 69°; C3-N4-C6-O7 2°; N4-C6-C8-C9 159°; C6-C8-C9-C10 -74°       3.8
3          C1-O2-C3-N4 71°; O2-C3-N4-C5 69°; C3-N4-C6-O7 -3°; N4-C6-C8-C9 101°; C6-C8-C9-C10 -67°      4.6
4          C1-O2-C3-N4 69°; O2-C3-N4-C5 64°; C3-N4-C6-O7 175°; N4-C6-C8-C9 -177°; C6-C8-C9-C10 -180°   7.3
5          C1-O2-C3-N4 177°; O2-C3-N4-C5 -77°; C3-N4-C6-O7 -162°; N4-C6-C8-C9 165°; C6-C8-C9-C10 -77°  9.1